## Calculated conformers (gas phase, atoms numbered as in the SMILES, hydrogens last, machine-learned potential, ±0.4 kJ/mol)

### CC(=O)[C@H]1[C@H](C(N)=O)C[C@H](O)C[C@@H]1C(C)(C)C

conformer: shape | ΔE (kJ/mol)
1: C1-C2-C4-C5 112°; C4-C5-C6-N7 109°; C5-C6-N7-H23 -16°; C9-C10-O11-H28 56°; C12-C13-C14-C15 169°; C2 on C4 equatorial; C6 on C5 equatorial; O11 on C10 equatorial; C14 on C13 equatorial | 0.0
2: C1-C2-C4-C5 112°; C4-C5-C6-N7 114°; C5-C6-N7-H23 -174°; C9-C10-O11-H28 -60°; C12-C13-C14-C15 168°; C2 on C4 equatorial; C6 on C5 equatorial; O11 on C10 equatorial; C14 on C13 equatorial | 0.4
3: C1-C2-C4-C5 86°; C4-C5-C6-N7 -140°; C5-C6-N7-H23 177°; C9-C10-O11-H28 -175°; C12-C13-C14-C15 -54°; hydrogen bond N7-H···O11 2.02 Å | 0.7
4: C1-C2-C4-C5 -57°; C4-C5-C6-N7 -26°; C5-C6-N7-H23 176°; C9-C10-O11-H28 58°; C12-C13-C14-C15 -77°; C2 on C4 equatorial; C6 on C5 equatorial; O11 on C10 equatorial; C14 on C13 equatorial; hydrogen bond N7-H···O3 2.28 Å | 5.6

### CC(=O)[C@H]1[C@H](C(N)=O)C[C@@H](O)C[C@H]1C(C)(C)C

1: C1-C2-C4-C5 103°; C4-C5-C6-N7 -155°; C5-C6-N7-H23 9°; C9-C10-O11-H28 68°; C12-C13-C14-C15 59°; C2 on C4 axial; C6 on C5 axial; O11 on C10 equatorial; C14 on C13 equatorial | 0.0
2: C1-C2-C4-C5 -62°; C4-C5-C6-N7 67°; C5-C6-N7-H23 -2°; C9-C10-O11-H28 -69°; C12-C13-C14-C15 179°; C2 on C4 axial; C6 on C5 axial; O11 on C10 equatorial; C14 on C13 equatorial | 12.3
3: C1-C2-C4-C5 -60°; C4-C5-C6-N7 162°; C5-C6-N7-H23 -177°; C9-C10-O11-H28 -180°; C12-C13-C14-C15 58°; C2 on C4 axial; C6 on C5 axial; O11 on C10 equatorial; C14 on C13 equatorial | 15.9

### CC(=O)[C@H]1[C@@H](C(N)=O)C[C@H](O)C[C@H]1C(C)(C)C

1: C1-C2-C4-C5 122°; C4-C5-C6-N7 -164°; C5-C6-N7-H23 -7°; C9-C10-O11-H28 -177°; C12-C13-C14-C15 180°; C2 on C4 axial; C6 on C5 equatorial; O11 on C10 axial; C14 on C13 equatorial | 0.0
2: C1-C2-C4-C5 121°; C4-C5-C6-N7 -160°; C5-C6-N7-H23 -7°; C9-C10-O11-H28 -178°; C12-C13-C14-C15 53°; C2 on C4 axial; C6 on C5 equatorial; O11 on C10 axial; C14 on C13 equatorial | 0.2
3: C1-C2-C4-C5 -56°; C4-C5-C6-N7 -33°; C5-C6-N7-H23 23°; C9-C10-O11-H28 59°; C12-C13-C14-C15 -65°; C2 on C4 axial; C6 on C5 equatorial; O11 on C10 axial; C14 on C13 equatorial | 13.3

### CC(=O)[C@H]1[C@H](C)[C@H](O)[C@H]1C(=O)Nc1ccccc1

1: C1-C2-C4-C5 147°; C5-C7-O8-H28 86°; C7-C9-C10-O11 133°; C9-C10-N12-C13 -178°; C10-N12-C13-C14 177° | 0.0
2: C1-C2-C4-C5 -5°; C5-C7-O8-H28 -172°; C7-C9-C10-O11 -37°; C9-C10-N12-C13 -179°; C10-N12-C13-C14 -10°; hydrogen bond N12-H···O3 2.04 Å | 7.2
3: C1-C2-C4-C5 32°; C5-C7-O8-H28 -179°; C7-C9-C10-O11 -11°; C9-C10-N12-C13 -176°; C10-N12-C13-C14 -18°; hydrogen bond N12-H···O3 2.00 Å | 11.2
4: C1-C2-C4-C5 158°; C5-C7-O8-H28 -173°; C7-C9-C10-O11 -92°; C9-C10-N12-C13 -177°; C10-N12-C13-C14 -172°; hydrogen bond N12-H···O3 1.94 Å | 14.2

### CC(=O)[C@H]1[C@H](C)[C@@H](O)[C@H]1C(=O)Nc1ccccc1

1: C1-C2-C4-C5 147°; C5-C7-O8-H28 42°; C7-C9-C10-O11 162°; C9-C10-N12-C13 179°; C10-N12-C13-C14 18°; hydrogen bond O8-H···O3 1.91 Å; hydrogen bond N12-H···O8 1.99 Å | 0.0
2: C1-C2-C4-C5 31°; C5-C7-O8-H28 69°; C7-C9-C10-O11 0°; C9-C10-N12-C13 -175°; C10-N12-C13-C14 154°; hydrogen bond O8-H···O11 1.88 Å; hydrogen bond N12-H···O3 2.14 Å | 4.8
3: C1-C2-C4-C5 29°; C5-C7-O8-H28 68°; C7-C9-C10-O11 2°; C9-C10-N12-C13 -173°; C10-N12-C13-C14 -27°; hydrogen bond O8-H···O11 1.88 Å; hydrogen bond N12-H···O3 2.19 Å | 4.8
4: C1-C2-C4-C5 0°; C5-C7-O8-H28 158°; C7-C9-C10-O11 -31°; C9-C10-N12-C13 -179°; C10-N12-C13-C14 -20°; hydrogen bond O8-H···O11 2.06 Å; hydrogen bond N12-H···O3 2.00 Å | 11.9
5: C1-C2-C4-C5 170°; C5-C7-O8-H28 -165°; C7-C9-C10-O11 173°; C9-C10-N12-C13 178°; C10-N12-C13-C14 180°; hydrogen bond N12-H···O8 1.90 Å | 14.9

### CC(=O)[C@H]1[C@H](C)[C@@H](O)[C@@H]1C(=O)Nc1ccccc1

1: C1-C2-C4-C5 49°; C5-C7-O8-H28 -176°; C7-C9-C10-O11 13°; C9-C10-N12-C13 179°; C10-N12-C13-C14 178°; hydrogen bond N12-H···O3 2.08 Å | 0.0
2: C1-C2-C4-C5 158°; C5-C7-O8-H28 45°; C7-C9-C10-O11 -133°; C9-C10-N12-C13 180°; C10-N12-C13-C14 177° | 7.9
3: C1-C2-C4-C5 164°; C5-C7-O8-H28 -80°; C7-C9-C10-O11 -127°; C9-C10-N12-C13 179°; C10-N12-C13-C14 -179° | 10.4